**Reaction enthalpies from bond strengths, calculated (isolated molecules, 298.15 K, bond dissociation enthalpies in kJ/mol, ±2 kJ/mol)**

C=CC=C(C=O)N(C)C + [H][H] (hydrogen) → C=CC=CC=O + CNC (dimethylamine): ΔH -42.4 kJ/mol
  broken: C-N in C=CC=C(C=O)N(C)C 389.3, H-H in [H][H] (hydrogen) 435.4
  formed: C-H in C=CC=CC=O 474.5, N-H in CNC (dimethylamine) 392.6

C=CC=C(C=O)OC + [H][H] (hydrogen) → C=CC=C(O)C=O + C (methane): ΔH -126.2 kJ/mol
  broken: O-C in C=CC=C(C=O)OC 230.8, H-H in [H][H] (hydrogen) 435.4
  formed: O-H in C=CC=C(O)C=O 354.4, C-H in C (methane) 438.0

C=CC=C(C=O)OC(C)=O + [H][H] (hydrogen) → C (methane) + C=CC=C(C=O)OC=O: ΔH -18.6 kJ/mol
  broken: C-C in C=CC=C(C=O)OC(C)=O 396.8, H-H in [H][H] (hydrogen) 435.4
  formed: C-H in C (methane) 438.0, C-H in C=CC=C(C=O)OC=O 412.8